Conformers (calculated, gas phase, atoms numbered as in the SMILES, hydrogens last, ±0.1 kcal/mol)

CO[C@H](N)C(=O)N1CC[C@@H](N(C)C)[C@@H](Br)C1:

{"conformer": "1", "shape": "C1-O2-C3-N4 64°; O2-C3-N4-H21 40°; O2-C3-C5-O6 109°; C3-C5-N7-C8 0°; C9-C10-N11-C12 -61°", "energy_above_the_lowest_kcal_per_mol": 0.00}
{"conformer": "2", "shape": "C1-O2-C3-N4 -168°; O2-C3-N4-H21 47°; O2-C3-C5-O6 11°; C3-C5-N7-C8 170°; C9-C10-N11-C12 -61°", "energy_above_the_lowest_kcal_per_mol": 3.32}
{"conformer": "3", "shape": "C1-O2-C3-N4 -172°; O2-C3-N4-H21 -172°; O2-C3-C5-O6 -125°; C3-C5-N7-C8 1°; C9-C10-N11-C12 -177°", "energy_above_the_lowest_kcal_per_mol": 3.76}
{"conformer": "4", "shape": "C1-O2-C3-N4 -169°; O2-C3-N4-H21 67°; O2-C3-C5-O6 -126°; C3-C5-N7-C8 170°; C9-C10-N11-C12 -178°", "energy_above_the_lowest_kcal_per_mol": 3.77}
{"conformer": "5", "shape": "C1-O2-C3-N4 -171°; O2-C3-N4-H21 55°; O2-C3-C5-O6 18°; C3-C5-N7-C8 -12°; C9-C10-N11-C12 178°", "energy_above_the_lowest_kcal_per_mol": 5.59}

N#Cc1ccc(CC(=O)SCC(N)=O)cc1:

{"conformer": "1", "shape": "C5-C6-C7-C8 -99°; C6-C7-C8-O9 -73°; C7-C8-S10-C11 -178°; C8-S10-C11-C12 86°; S10-C11-C12-N13 -83°; hydrogen bond N13-H···O9 2.09 Å", "energy_above_the_lowest_kcal_per_mol": 0.00}
{"conformer": "2", "shape": "C5-C6-C7-C8 75°; C6-C7-C8-O9 -78°; C7-C8-S10-C11 -174°; C8-S10-C11-C12 -88°; S10-C11-C12-N13 84°; hydrogen bond N13-H···O9 2.10 Å", "energy_above_the_lowest_kcal_per_mol": 0.12}
{"conformer": "3", "shape": "C5-C6-C7-C8 -104°; C6-C7-C8-O9 -71°; C7-C8-S10-C11 -175°; C8-S10-C11-C12 -87°; S10-C11-C12-N13 83°; hydrogen bond N13-H···O9 2.08 Å", "energy_above_the_lowest_kcal_per_mol": 0.14}

CC(=O)/C=C/C=C/C=C\S:

{"conformer": "1", "shape": "C1-C2-C4-C5 0°; C4-C5-C6-C7 -180°; C6-C7-C8-C9 -180°; C8-C9-S10-H20 -179°", "energy_above_the_lowest_kcal_per_mol": 0.00}
{"conformer": "2", "shape": "C1-C2-C4-C5 1°; C4-C5-C6-C7 -180°; C6-C7-C8-C9 -179°; C8-C9-S10-H20 2°", "energy_above_the_lowest_kcal_per_mol": 0.71}
{"conformer": "3", "shape": "C1-C2-C4-C5 -180°; C4-C5-C6-C7 -179°; C6-C7-C8-C9 -178°; C8-C9-S10-H20 2°", "energy_above_the_lowest_kcal_per_mol": 0.87}
{"conformer": "4", "shape": "C1-C2-C4-C5 0°; C4-C5-C6-C7 179°; C6-C7-C8-C9 -17°; C8-C9-S10-H20 -172°", "energy_above_the_lowest_kcal_per_mol": 2.61}
{"conformer": "5", "shape": "C1-C2-C4-C5 0°; C4-C5-C6-C7 -20°; C6-C7-C8-C9 178°; C8-C9-S10-H20 174°", "energy_above_the_lowest_kcal_per_mol": 3.28}

CC(=O)/C=C/C=C\C=C/S:

{"conformer": "1", "shape": "C1-C2-C4-C5 0°; C4-C5-C6-C7 180°; C6-C7-C8-C9 180°; C8-C9-S10-H20 179°", "energy_above_the_lowest_kcal_per_mol": 0.00}
{"conformer": "2", "shape": "C1-C2-C4-C5 -1°; C4-C5-C6-C7 179°; C6-C7-C8-C9 173°; C8-C9-S10-H20 -11°", "energy_above_the_lowest_kcal_per_mol": 0.71}
{"conformer": "3", "shape": "C1-C2-C4-C5 -179°; C4-C5-C6-C7 -179°; C6-C7-C8-C9 -175°; C8-C9-S10-H20 11°", "energy_above_the_lowest_kcal_per_mol": 0.79}
{"conformer": "4", "shape": "C1-C2-C4-C5 0°; C4-C5-C6-C7 175°; C6-C7-C8-C9 -55°; C8-C9-S10-H20 -3°", "energy_above_the_lowest_kcal_per_mol": 1.61}
{"conformer": "5", "shape": "C1-C2-C4-C5 1°; C4-C5-C6-C7 176°; C6-C7-C8-C9 -52°; C8-C9-S10-H20 -163°", "energy_above_the_lowest_kcal_per_mol": 2.32}

CO[C@H]1CCC[C@H](Br)O1:

{"conformer": "1", "shape": "C1-O2-C3-C4 172°; O2 on C3 equatorial; Br8 on C7 axial", "energy_above_the_lowest_kcal_per_mol": 0.00}
{"conformer": "2", "shape": "C1-O2-C3-C4 -57°; O2 on C3 equatorial; Br8 on C7 axial", "energy_above_the_lowest_kcal_per_mol": 2.77}
{"conformer": "3", "shape": "C1-O2-C3-C4 95°; O2 on C3 equatorial; Br8 on C7 axial", "energy_above_the_lowest_kcal_per_mol": 3.99}
{"conformer": "4", "shape": "C1-O2-C3-C4 173°", "energy_above_the_lowest_kcal_per_mol": 6.10}

CO[C@H]1CCC[C@@H](Br)O1:

{"conformer": "1", "shape": "C1-O2-C3-C4 175°; O2 on C3 equatorial; Br8 on C7 equatorial", "energy_above_the_lowest_kcal_per_mol": 0.00}
{"conformer": "2", "shape": "C1-O2-C3-C4 167°", "energy_above_the_lowest_kcal_per_mol": 0.34}
{"conformer": "3", "shape": "C1-O2-C3-C4 -59°; O2 on C3 equatorial; Br8 on C7 equatorial", "energy_above_the_lowest_kcal_per_mol": 2.47}
{"conformer": "4", "shape": "C1-O2-C3-C4 -57°", "energy_above_the_lowest_kcal_per_mol": 3.03}
{"conformer": "5", "shape": "C1-O2-C3-C4 89°; O2 on C3 equatorial; Br8 on C7 equatorial", "energy_above_the_lowest_kcal_per_mol": 4.51}